**Computed isomers (isolated molecules, 298.15 K)**

C6H11BO3 (±0.02 eV)

{"isomer": "CC(=O)CCBOC(C)=O", "delta_h_relative_to_the_lowest_isomer_listed_ev": 0.355}
{"isomer": "C=C(/C=C/B(O)O)COC", "delta_h_relative_to_the_lowest_isomer_listed_ev": 0.000}

C9H15N3O (±0.02 eV)

{"isomer": "C#C[C@]12NCCC[C@H]1OC[C@@H]2NN", "delta_h_relative_to_the_lowest_isomer_listed_ev": 3.435}
{"isomer": "C[C@H](c1nnno1)C1CCCCC1", "delta_h_relative_to_the_lowest_isomer_listed_ev": 1.797}
{"isomer": "C[C@H](Oc1cncnn1)C(C)(C)C", "delta_h_relative_to_the_lowest_isomer_listed_ev": 1.379}
{"isomer": "CC(=O)Nc1[nH]ncc1C(C)(C)C", "delta_h_relative_to_the_lowest_isomer_listed_ev": 0.000}

C7H13NOS (±0.02 eV)

{"isomer": "CC(=O)NCSCC1CC1", "delta_h_relative_to_the_lowest_isomer_listed_ev": 0.174}
{"isomer": "CS[C@@H]1C[C@H](NC(C)=O)C1", "delta_h_relative_to_the_lowest_isomer_listed_ev": 0.000}

C11H13ClO (±0.01 eV)

{"isomer": "Cl[C@H]1C[C@@H](Cc2ccccc2)CO1", "delta_h_relative_to_the_lowest_isomer_listed_ev": 0.006}
{"isomer": "Cl[C@H]1C[C@H](Cc2ccccc2)CO1", "delta_h_relative_to_the_lowest_isomer_listed_ev": 0.000}

C8H12O3 (±0.02 eV)

{"isomer": "C=CO[C@H](/C=C/C=O)CCO", "delta_h_relative_to_the_lowest_isomer_listed_ev": 1.620}
{"isomer": "CC#CC[C@H](COC)C(=O)O", "delta_h_relative_to_the_lowest_isomer_listed_ev": 1.176}
{"isomer": "COC/C=C(\\C(=O)O)C1CC1", "delta_h_relative_to_the_lowest_isomer_listed_ev": 1.103}
{"isomer": "C=CCOC/C=C/CC(=O)O", "delta_h_relative_to_the_lowest_isomer_listed_ev": 0.825}
{"isomer": "C=CCO[C@H](C=C)CC(=O)O", "delta_h_relative_to_the_lowest_isomer_listed_ev": 0.789}
{"isomer": "O=C[C@H]1C[C@@H](CO)CCC1=O", "delta_h_relative_to_the_lowest_isomer_listed_ev": 0.000}

C14H20N4OS (±0.04 eV)

{"isomer": "C#C[C@H](O[C@]1(CN)CCCSC1)c1ccnc(NC)n1", "delta_h_relative_to_the_lowest_isomer_listed_ev": 2.156}
{"isomer": "CSc1ncc(C/N=C/[C@]23CCC[C@H]2COCC3)nn1", "delta_h_relative_to_the_lowest_isomer_listed_ev": 2.100}
{"isomer": "C1Cc2nnnc(OC[C@]34NCCC[C@H]3CCS4)c2C1", "delta_h_relative_to_the_lowest_isomer_listed_ev": 1.801}
{"isomer": "CC(C)(C)[C@H]1c2[nH]ccc2O[C@@]1(C)NCc1cnsn1", "delta_h_relative_to_the_lowest_isomer_listed_ev": 1.167}
{"isomer": "C=CN(C(=O)Nc1cncnc1)[C@H]1CCC[C@@H](S)[C@@H]1C", "delta_h_relative_to_the_lowest_isomer_listed_ev": 0.192}
{"isomer": "O=C(Nc1ccnnc1)N[C@H]1CC[C@@H]2CSCC[C@H]2C1", "delta_h_relative_to_the_lowest_isomer_listed_ev": 0.000}

C5H5BBrNO2 (±0.02 eV)

{"isomer": "OB(O)c1ccc(Br)cn1", "delta_h_relative_to_the_lowest_isomer_listed_ev": 0.074}
{"isomer": "OB(O)c1cccc(Br)n1", "delta_h_relative_to_the_lowest_isomer_listed_ev": 0.000}

C10H9NO3 (±0.01 eV)

{"isomer": "O=C(O)CC(=O)/C=C\\c1ccncc1", "delta_h_relative_to_the_lowest_isomer_listed_ev": 0.199}
{"isomer": "O=C(O)CC(=O)/C=C/c1ccncc1", "delta_h_relative_to_the_lowest_isomer_listed_ev": 0.000}